Distorted molecules: computed positions (Å), displacements from the relaxed shape (Å), forces (eV/Å, ±0.009) and work on the way back, half of force times distance (eV); atoms in the order of the SMILES, hydrogens last

## C=C[C@@H](CO)N/C=C/C

atom x y z dx dy dz Fx Fy Fz work
C1 0.061 1.977 -1.187 -0.031 -0.045 0.056 12.361 4.371 -7.053 0.487
C2 -0.951 1.633 -0.664 0.112 -0.062 0.002 -12.048 0.791 5.155 0.694
C3 -1.188 0.371 -0.005 0.196 0.017 0.061 -11.740 5.976 -1.192 1.136
C4 -2.646 -0.217 -0.826 -0.008 0.016 -0.121 1.775 1.317 9.098 0.547
O5 -3.008 -1.333 -0.076 0.011 0.101 -0.001 -6.397 4.233 -0.240 -0.179
N6 -0.377 -0.531 -0.199 -0.044 0.116 -0.034 9.781 -9.273 -0.469 0.745
C7 0.699 -0.505 0.767 -0.051 0.046 0.051 3.375 -3.398 -10.903 0.442
C8 1.941 -0.918 0.448 -0.072 -0.027 0.007 1.684 0.858 -0.051 0.072
C9 3.104 -0.777 1.465 -0.005 0.099 0.007 -1.896 -6.160 -2.149 0.308
H10 1.014 1.293 -1.280 0.092 -0.037 0.009 -1.916 1.386 0.391 0.112
H11 0.194 3.008 -1.719 -0.046 0.004 -0.052 -0.258 -2.066 1.000 0.024
H12 -1.922 2.395 -0.661 -0.061 -0.035 -0.042 2.506 -1.893 0.117 0.046
H13 -1.561 0.464 1.044 0.037 -0.018 0.044 0.324 0.018 -0.762 0.011
H14 -3.422 0.463 -0.722 0.049 0.000 -0.113 -1.360 1.527 0.615 0.068
H15 -2.633 -0.422 -1.745 -0.182 -0.036 0.030 1.469 -1.613 -7.649 0.219
H16 -2.382 -1.915 0.001 -0.183 0.007 -0.058 5.800 -4.815 0.390 0.559
H17 -0.060 -0.780 -1.175 -0.020 0.012 -0.053 -0.547 0.748 1.671 0.034
H18 0.424 -0.354 1.626 -0.053 -0.138 -0.084 -2.769 2.136 9.027 0.453
H19 2.264 -1.246 -0.597 0.002 -0.028 -0.033 -0.824 0.640 1.430 0.033
H20 2.744 -0.686 2.405 0.002 -0.179 -0.011 -0.970 1.588 2.950 0.159
H21 3.508 -1.866 1.622 -0.011 0.008 0.004 -0.447 1.350 -0.576 -0.007
H22 3.956 -0.318 1.173 0.022 -0.082 0.028 2.100 2.277 -0.801 0.081

Sum of the work: 6.047 eV. Energy above the relaxed shape: 5.863 eV

## CC(=O)OCCS(C)(=O)=O

atom x y z dx dy dz Fx Fy Fz work
C1 1.249 2.188 1.692 -0.018 0.071 0.038 5.057 -4.541 -0.776 0.221
C2 1.365 0.932 0.876 0.052 0.056 0.050 -0.766 -4.801 -4.569 0.269
O3 1.852 0.677 -0.332 0.037 -0.098 -0.068 -2.317 1.971 6.919 0.375
O4 0.583 -0.199 1.615 -0.109 -0.052 0.155 2.559 0.848 -2.968 0.392
C5 0.538 -1.470 0.763 0.059 -0.142 0.069 -3.887 9.080 -5.804 0.960
C6 -1.054 -1.496 0.118 -0.082 -0.061 -0.143 4.108 -1.209 3.072 0.351
S7 -1.590 -0.114 -0.866 -0.021 0.064 -0.012 8.449 2.831 3.409 0.019
C8 -0.535 -0.201 -2.345 -0.012 0.097 -0.076 5.606 -7.100 9.403 0.735
O9 -2.769 -0.695 -1.135 0.123 -0.120 0.102 -8.644 -1.404 -2.782 0.589
O10 -1.367 1.166 -0.127 -0.010 0.061 0.120 -0.885 -2.766 -2.107 0.206
H11 1.409 1.869 2.683 -0.042 -0.020 -0.017 0.395 0.316 1.220 0.022
H12 1.928 2.801 1.214 -0.062 -0.031 -0.064 1.823 1.663 -0.085 0.080
H13 0.386 2.558 1.541 0.124 0.030 -0.022 -6.513 2.389 -0.830 0.359
H14 0.599 -2.215 1.339 -0.108 -0.049 -0.012 1.277 -5.729 4.139 -0.047
H15 1.109 -1.235 -0.161 -0.052 0.112 -0.009 0.569 -1.048 1.297 0.079
H16 -1.604 -1.436 1.059 0.041 -0.087 -0.055 -0.524 0.332 -0.330 0.016
H17 -1.197 -2.561 -0.241 -0.043 -0.169 -0.012 -0.093 1.628 -0.476 0.133
H18 -0.661 -1.222 -2.692 -0.057 0.076 -0.006 0.014 -0.218 0.106 0.009
H19 -0.870 0.345 -2.968 0.047 -0.087 0.005 -3.957 7.646 -8.042 0.446
H20 0.579 -0.051 -2.013 0.084 -0.008 -0.024 -2.271 0.113 -0.797 0.086

Sum of the work: 5.299 eV. Energy above the relaxed shape: 5.245 eV